Electron affinities of radicals, calculated (isolated molecules, 298.15 K, ±0.5 kcal/mol):

radical,anion,electron affinity (kcal/mol)
CN(C#N)C1=N[N]N=N1,CN(C#N)c1nn[n-]n1,93.1